Relaxed molecules, calculated positions (Å). Atoms in the order of the SMILES, hydrogens last

**C=CC1COOC1**

Double bond: C1=C2

atom x y z
C1 1.189 1.388 -1.518
C2 0.881 0.775 -0.377
C3 -0.324 -0.087 -0.182
C4 -1.158 0.287 1.057
O5 -0.875 -0.718 2.021
O6 -0.857 -1.918 1.198
C7 0.044 -1.538 0.172
H8 2.076 1.999 -1.609
H9 0.559 1.293 -2.392
H10 1.533 0.880 0.484
H11 -0.947 -0.053 -1.075
H12 -0.861 1.232 1.508
H13 -2.224 0.296 0.828
H14 -0.110 -2.236 -0.648
H15 1.073 -1.602 0.533

**C#C/C=C/CBr**

Double bond: C3=C4
Triple bond: C1#C2

atom x y z
C1 2.117 2.093 -0.771
C2 1.183 1.336 -0.671
C3 0.073 0.449 -0.580
C4 -0.184 -0.299 0.501
C5 -1.351 -1.206 0.579
Br6 -0.753 -3.066 0.709
H7 2.945 2.753 -0.852
H8 -0.582 0.394 -1.443
H9 0.475 -0.258 1.358
H10 -1.978 -1.151 -0.304
H11 -1.944 -1.047 1.473

**CC(=O)[C@H]1CC[C@H]([N+](=O)[O-])C1=O**

Double bonds: C2=O3, N8=O9, C11=O12

atom x y z
C1 0.218 -1.857 2.360
C2 0.626 -0.596 1.658
O3 1.710 -0.079 1.794
C4 -0.418 0.014 0.716
C5 -0.090 1.449 0.313
C6 0.775 1.311 -0.949
C7 0.184 0.124 -1.700
N8 -0.969 0.582 -2.536
O9 -0.753 0.828 -3.708
O10 -2.044 0.719 -1.964
C11 -0.370 -0.784 -0.589
O12 -0.656 -1.940 -0.739
H13 -0.576 -1.625 3.072
H14 1.067 -2.283 2.884
H15 -0.191 -2.564 1.638
H16 -1.407 -0.119 1.153
H17 0.445 1.973 1.100
H18 -1.009 1.985 0.087
H19 1.793 1.049 -0.663
H20 0.809 2.210 -1.559
H21 0.859 -0.395 -2.370